# Acidities, computed (gas phase, 298.15 K, ±2 kJ/mol)

## O=C(CS)c1cccc(CO)c1

ion formed	atom	deprotonation enthalpy (kJ/mol)
O=C(C[S-])c1cccc(CO)c1	S	1419
O=C([CH-]S)c1cccc(CO)c1	C	1449
O=C(CS)c1cccc(C[O-])c1	O	1501

## CCc1ccc(CN)cn1

ion formed	atom	deprotonation enthalpy (kJ/mol)
CCc1ccc(C[NH-])cn1	N	1623